Calculated positions (Å), relaxed positions (Å), forces (meV/Å, ±9) and work on the way back, half of force times distance (meV), distorted molecules. Atoms in the order of the SMILES, hydrogens last

O=C1[C@@H](Cl)CC[C@@H]1C(F)F

atom,x (Å),y (Å),z (Å),x0 (Å),y0 (Å),z0 (Å),Fx (meV/Å),Fy (meV/Å),Fz (meV/Å),work (meV)
O1,1.164,1.470,-1.603,1.139,1.457,-1.597,-557,149,491,7
C2,0.858,0.767,-0.664,0.853,0.720,-0.691,1602,-513,-1441,28
C3,1.693,-0.434,-0.273,1.630,-0.517,-0.255,-1918,-1560,2234,145
Cl4,2.828,0.130,1.059,2.771,0.050,1.010,-579,-443,-841,55
C5,0.571,-1.438,0.362,0.561,-1.408,0.346,-1264,4765,-1877,93
C6,-0.441,-0.377,1.069,-0.396,-0.436,1.055,865,-2576,-1494,106
C7,-0.393,0.802,0.130,-0.399,0.828,0.184,-203,3500,2835,123
C8,-1.573,0.937,-0.770,-1.609,0.947,-0.710,-2181,1398,1732,98
F9,-1.766,-0.210,-1.400,-1.782,-0.212,-1.409,-217,-733,-858,6
F10,-2.731,1.107,0.086,-2.726,1.122,0.039,1455,-182,-1197,30
H11,2.207,-0.935,-1.060,2.223,-0.940,-1.058,774,244,-501,5
H12,-0.045,-1.904,-0.414,0.044,-1.908,-0.474,612,-20,-186,33
H13,0.974,-2.115,0.988,0.976,-2.162,1.010,1320,-2252,2090,77
H14,-0.064,-0.173,2.051,-0.017,-0.197,2.046,-99,339,414,-7
H15,-1.433,-0.845,1.085,-1.393,-0.855,1.167,259,342,350,18
H16,-0.336,1.766,0.861,-0.339,1.749,0.765,-243,-1763,-2087,116
H17,-1.619,1.803,-1.459,-1.534,1.763,-1.425,372,-696,334,35

Sum of the work: 968 meV. Energy above the relaxed shape: 1009 meV

O=CCBCCO

atom,x (Å),y (Å),z (Å),x0 (Å),y0 (Å),z0 (Å),Fx (meV/Å),Fy (meV/Å),Fz (meV/Å),work (meV)
O1,-0.231,1.825,-3.345,-0.237,1.802,-3.414,2188,1686,-3787,105
C2,-0.765,1.484,-2.367,-0.771,1.469,-2.383,-1494,-1194,1570,1
C3,-0.473,0.239,-1.718,-0.459,0.215,-1.638,159,-2621,3732,182
B4,0.108,0.447,-0.145,0.102,0.456,-0.197,-1434,824,-2361,69
C5,0.953,-0.583,0.584,1.002,-0.587,0.544,2846,38,-1833,106
C6,0.599,-0.723,1.959,0.542,-0.758,1.977,-2115,-1940,2085,113
O7,-0.820,-1.141,1.855,-0.838,-1.118,1.900,894,481,719,14
H8,-1.543,2.083,-1.953,-1.525,2.123,-1.909,-956,794,876,27
H9,-1.423,-0.338,-1.404,-1.413,-0.284,-1.398,961,908,-450,28
H10,0.135,-0.483,-2.277,0.133,-0.468,-2.244,-124,497,-90,2
H11,-0.205,1.492,0.370,-0.182,1.469,0.374,153,-303,67,5
H12,1.986,-0.144,0.604,2.026,-0.192,0.543,-412,-152,-435,9
H13,1.056,-1.545,0.085,1.035,-1.555,0.041,-132,-12,-63,3
H14,0.657,0.225,2.480,0.658,0.182,2.522,86,73,341,6
H15,1.100,-1.563,2.517,1.109,-1.535,2.495,-24,1085,-504,21
H16,-1.078,-1.233,2.770,-1.184,-1.219,2.788,-597,-166,133,32

Sum of the work: 721 meV. Energy above the relaxed shape: 724 meV

NC/C=C(\O)COc1ccccc1

atom,x (Å),y (Å),z (Å),x0 (Å),y0 (Å),z0 (Å),Fx (meV/Å),Fy (meV/Å),Fz (meV/Å),work (meV)
N1,0.289,3.069,1.820,0.200,3.177,1.726,-22033,11790,2450,1502
C2,-0.383,2.989,0.301,-0.428,3.026,0.401,-5393,866,7855,530
C3,-0.826,1.616,0.193,-0.838,1.604,0.157,291,-19,-4120,73
C4,-1.299,0.795,1.095,-1.266,0.777,1.118,807,-825,3046,56
O5,-1.400,1.130,2.427,-1.361,1.092,2.434,-1253,-2047,-446,13
C6,-1.518,-0.694,0.930,-1.733,-0.630,0.887,-8552,4715,-998,1092
O7,-1.561,-0.992,-0.405,-1.538,-1.090,-0.433,4426,-2691,-1086,198
C8,-0.311,-1.539,-0.764,-0.294,-1.534,-0.775,12,-2741,-4768,19
C9,0.902,-1.577,0.018,0.823,-1.478,0.054,-13708,6738,6992,1001
C10,1.972,-1.859,-0.434,2.040,-1.976,-0.408,12927,-4808,-4577,661
C11,2.078,-2.492,-1.742,2.155,-2.517,-1.679,11946,380,6344,655
C12,1.119,-2.564,-2.498,1.033,-2.561,-2.503,-8881,-759,-4096,391
C13,-0.195,-2.233,-2.112,-0.186,-2.074,-2.057,-573,4134,5057,465
H14,0.996,2.797,1.627,1.105,2.726,1.725,20887,-7005,-4673,1158
H15,0.205,4.206,1.920,0.353,4.154,1.937,1196,-3878,187,191
H16,-1.365,3.750,0.444,-1.305,3.678,0.389,2360,-1846,-530,152
H17,0.210,3.448,-0.333,0.226,3.362,-0.409,2975,1405,-3365,91
H18,-0.854,1.300,-0.860,-0.819,1.226,-0.855,106,-487,561,21
H19,-0.898,1.906,2.624,-0.911,1.957,2.540,901,1350,-273,40
H20,-2.915,-0.747,0.924,-2.807,-0.676,1.061,3579,102,1511,300
H21,-1.154,-1.190,1.761,-1.254,-1.293,1.612,1071,-1906,814,-16
H22,0.797,-0.947,1.012,0.764,-1.040,1.038,477,-1648,-1731,46
H23,2.886,-1.811,0.241,2.904,-1.930,0.242,-1066,14,-1254,-11
H24,3.229,-2.886,-1.998,3.104,-2.898,-2.028,-3337,1051,395,196
H25,1.013,-3.058,-3.376,1.105,-2.980,-3.497,1054,-1332,-2914,173
H26,-1.018,-2.057,-2.774,-1.068,-2.105,-2.680,-219,-554,-382,1

Sum of the work: 8999 meV. Energy above the relaxed shape: 8991 meV